## Computed electron affinities of radicals (isolated molecules, 298.15 K, machine-learned potential, ±2 kJ/mol)

{"radical": "[N-]=[N+]=NC(=O)CC(=O)N[CH]C=O", "anion": "[N-]=[N+]=NC(=O)CC(=O)N[CH-]C=O", "electron_affinity_kj_per_mol": 202.5}
{"radical": "[N-]=[N+]=NC(=O)[CH]C(=O)NCC=O", "anion": "[N-]=[N+]=NC(=O)[CH-]C(=O)NCC=O", "electron_affinity_kj_per_mol": 333.5}
{"radical": "[N-]=[N+]=NC(=O)CC(=O)[N]CC=O", "anion": "[N-]=[N+]=NC(=O)CC(=O)[N-]CC=O", "electron_affinity_kj_per_mol": 347.5}